## Proton affinities (calculated, gas phase, 298.15 K, ±0.03 eV)

### NC(=O)c1cccc(C(=O)Cc2ccccc2)c1

| ion formed | atom | proton affinity (eV) |
| --- | --- | --- |
| NC(=[OH+])c1cccc(C(=O)Cc2ccccc2)c1 | O | 9.256 |
| NC(=O)c1cccc(C(=[OH+])Cc2ccccc2)c1 | O | 9.151 |

### N=C(Cc1ccc(F)cc1)c1ccc(Cl)cc1

| ion formed | atom | proton affinity (eV) |
| --- | --- | --- |
| [NH2+]=C(Cc1ccc(F)cc1)c1ccc(Cl)cc1 | N | 9.929 |